**Interaction energies of N=C(O)CCl and c1cnc[nH]1, H···N (computed, gas phase, molecules kept rigid in the shapes that they have in contact, zero with the same shapes far apart, from a machine-learned potential, ±0.1 kcal/mol)**

| distance (Å) | energy (kcal/mol) |
| --- | --- |
| 1.33 | -3.5 |
| 1.53 | -11.9 |
| 1.73 | -13.7 |
| 1.93 | -12.7 |
| 2.13 | -10.9 |
| 2.43 | -8.0 |
| 2.73 | -5.7 |
| 3.23 | -3.2 |
| 3.73 | -1.9 |
| 4.73 | -0.7 |
| 5.73 | -0.3 |
| 7.73 | -0.1 |